## Calculated conformers (isolated molecules, atoms numbered as in the SMILES, hydrogens last, ±0.4 kJ/mol)

### C=CCc1ccc(-c2ccc(C#N)cc2)o1

conformer	shape	relative energy (kJ/mol)
1	C1-C2-C3-C4 -118°; C2-C3-C4-C5 16°; C6-C7-C8-C9 5°	0.00
2	C1-C2-C3-C4 -122°; C2-C3-C4-C5 -114°; C6-C7-C8-C9 0°	0.36
3	C1-C2-C3-C4 4°; C2-C3-C4-C5 -104°; C6-C7-C8-C9 180°	0.37
4	C1-C2-C3-C4 123°; C2-C3-C4-C5 -110°; C6-C7-C8-C9 -177°	1.49

### O=C(/C=C/CCl)OO

conformer	shape	relative energy (kJ/mol)
1	O1-C2-C3-C4 0°; C3-C4-C5-Cl6 -1°; O1-C2-O7-O8 0°; C2-O7-O8-H13 0°; hydrogen bond O8-H···O1 1.83 Å	0.00
2	O1-C2-C3-C4 0°; C3-C4-C5-Cl6 119°; O1-C2-O7-O8 0°; C2-O7-O8-H13 0°; hydrogen bond O8-H···O1 1.84 Å	1.72
3	O1-C2-C3-C4 179°; C3-C4-C5-Cl6 0°; O1-C2-O7-O8 0°; C2-O7-O8-H13 0°; hydrogen bond O8-H···O1 1.83 Å	5.22
4	O1-C2-C3-C4 178°; C3-C4-C5-Cl6 -120°; O1-C2-O7-O8 0°; C2-O7-O8-H13 0°; hydrogen bond O8-H···O1 1.83 Å	6.21

13
O=C(/C=C/CCl)OO conformer 1, 0.00 kJ/mol
O -0.4398 1.4005 -1.6107
C -0.9736 0.7402 -0.7498
C -0.3321 -0.1547 0.2247
C 0.9925 -0.2898 0.2044
C 1.8079 -1.1444 1.1105
Cl 0.8598 -2.0289 2.3232
O -2.3082 0.7450 -0.5658
O -2.9381 1.6178 -1.5130
H -0.9623 -0.6763 0.9286
H 1.5565 0.2683 -0.5356
H 2.5288 -0.5340 1.6503
H 2.3585 -1.8840 0.5328
H -2.1498 1.9402 -1.9995

13
O=C(/C=C/CCl)OO conformer 2, 1.72 kJ/mol
O 1.1960 -0.4889 1.7452
C 0.9623 -0.8770 0.6253
C 0.0754 -0.2582 -0.3720
C -0.5850 0.8599 -0.0691
C -1.4842 1.5530 -1.0274
Cl -3.1463 1.6086 -0.3679
O 1.5196 -1.9949 0.1192
O 2.3816 -2.6038 1.0895
H -0.0110 -0.7447 -1.3333
H -0.4693 1.2936 0.9167
H -1.1814 2.5857 -1.1770
H -1.5302 1.0425 -1.9840
H 2.2724 -1.9756 1.8347

13
O=C(/C=C/CCl)OO conformer 3, 5.22 kJ/mol
O 1.2461 -2.1127 1.0004
C 0.4133 -1.2685 0.7656
C 0.5864 -0.1427 -0.1644
C -0.3688 0.7532 -0.4118
C -0.2598 1.9178 -1.3350
Cl 1.3143 2.0676 -2.1408
O -0.7984 -1.2788 1.3602
O -0.9023 -2.3973 2.2534
H 1.5558 -0.0945 -0.6367
H -1.3290 0.6641 0.0833
H -1.0138 1.8469 -2.1162
H -0.4284 2.8426 -0.7873
H -0.0152 -2.7977 2.1293

13
O=C(/C=C/CCl)OO conformer 4, 6.21 kJ/mol
O -0.4814 -0.0947 -2.6224
C -0.0320 -0.3106 -1.5209
C -0.4604 0.3644 -0.2856
C 0.0269 0.0840 0.9246
C -0.4488 0.7725 2.1533
Cl 0.9166 1.6147 2.9445
O 0.9357 -1.2235 -1.3083
O 1.3048 -1.8522 -2.5441
H -1.2215 1.1169 -0.4380
H 0.7973 -0.6660 1.0464
H -1.2062 1.5175 1.9316
H -0.8335 0.0634 2.8810
H 0.7022 -1.3864 -3.1620

### O=C(/C=C\CCl)OO

conformer	shape	relative energy (kJ/mol)
1	O1-C2-C3-C4 -6°; C3-C4-C5-Cl6 -132°; O1-C2-O7-O8 0°; C2-O7-O8-H13 0°; hydrogen bond O8-H···O1 1.83 Å	0.00
2	O1-C2-C3-C4 159°; C3-C4-C5-Cl6 -135°; O1-C2-O7-O8 -2°; C2-O7-O8-H13 2°; hydrogen bond O8-H···O1 1.83 Å	7.66
3	O1-C2-C3-C4 19°; C3-C4-C5-Cl6 139°; O1-C2-O7-O8 -177°; C2-O7-O8-H13 -147°	29.76

13
O=C(/C=C\CCl)OO conformer 1, 0.00 kJ/mol
O 1.2136 1.0556 -0.1102
C 0.1403 1.0755 0.4492
C -0.8475 -0.0031 0.5968
C -0.7531 -1.2034 0.0145
C 0.3362 -1.6852 -0.8802
Cl -0.3952 -2.4342 -2.3314
O -0.3187 2.1843 1.0647
O 0.6295 3.2515 0.9467
H -1.6964 0.2283 1.2231
H -1.5472 -1.9162 0.1992
H 0.9140 -2.4655 -0.3906
H 0.9945 -0.8924 -1.2075
H 1.3299 2.8050 0.4258

13
O=C(/C=C\CCl)OO conformer 2, 7.66 kJ/mol
O 0.1783 -2.5400 0.3718
C -0.0463 -1.3924 0.0664
C -0.5982 -0.3774 0.9790
C -0.5192 0.9541 0.8793
C 0.1302 1.7623 -0.1915
Cl 1.0958 3.0668 0.5594
O 0.1722 -0.9352 -1.1847
O 0.7290 -1.9758 -2.0031
H -1.0831 -0.8193 1.8371
H -0.9701 1.5354 1.6743
H -0.6192 2.2503 -0.8102
H 0.7943 1.1857 -0.8208
H 0.7362 -2.7146 -1.3571

13
O=C(/C=C\CCl)OO conformer 3, 29.76 kJ/mol
O -1.8001 -0.4428 0.4277
C -1.1484 -0.0308 -0.4935
C 0.2158 0.5204 -0.4241
C 1.0271 0.2886 0.6154
C 0.7361 -0.5480 1.8140
Cl 2.1884 -1.5042 2.2366
O -1.7663 -0.0892 -1.7144
O -0.8908 0.3522 -2.7894
H 0.5597 1.1240 -1.2463
H 2.0099 0.7433 0.5985
H -0.0850 -1.2352 1.6599
H 0.5165 0.0787 2.6752
H -1.5630 0.7431 -3.3596